Reaction enthalpies from bond strengths (computed, isolated molecules, 298.15 K, bond dissociation enthalpies in kJ/mol, machine-learned potential, ±2 kJ/mol):

CCC=CNC(C)=O + ClCl -> Cl + CCC(Cl)=CNC(C)=O
Broken: H-C in CCC=CNC(C)=O 457.5, Cl-Cl in ClCl 242.0
Formed: H-Cl in Cl 431.1, C-Cl in CCC(Cl)=CNC(C)=O 407.7
ΔH = 699.5 - 838.8 = -139.3 kJ/mol

C#CCC(F)C#C + C -> C#CCC(C)F + C#C
Broken: C-C in C#CCC(F)C#C 513.2, C-H in C 438.0
Formed: C-C in C#CCC(C)F 392.3, C-H in C#C 557.2
ΔH = 951.2 - 949.5 = 1.7 kJ/mol